## Reaction enthalpies from bond strengths (calculated, isolated molecules, 298.15 K, bond dissociation enthalpies in kcal/mol, from a machine-learned potential, ±0.5 kcal/mol)

CN(C)CNC(=O)CCCl + ClCl → Cl + CN(C)CNC(=O)C(Cl)CCl: ΔH -27.4 kcal/mol
  broken: H-C in CN(C)CNC(=O)CCCl 96.2, Cl-Cl in ClCl 57.8
  formed: H-Cl in Cl 103.0, C-Cl in CN(C)CNC(=O)C(Cl)CCl 78.4